Effects of one substituent (computed, isolated molecules, 298.15 K, machine-learned potential, ±0.6 kcal/mol):

**Bond dissociation enthalpy**

substituent	molecule	product	bond dissociation enthalpy (kcal/mol)
acetamido	CC(=O)NCNS(=O)(=O)c1cccc(N)c1	CC(=O)N[CH]NS(=O)(=O)c1cccc(N)c1 + [H]	94.9
acetyl	CC(=O)CNS(=O)(=O)c1cccc(N)c1	CC(=O)[CH]NS(=O)(=O)c1cccc(N)c1 + [H]	83.1
dimethylamino	CN(C)CNS(=O)(=O)c1cccc(N)c1	CN(C)[CH]NS(=O)(=O)c1cccc(N)c1 + [H]	91.6
carboxy	Nc1cccc(S(=O)(=O)NCC(=O)O)c1	Nc1cccc(S(=O)(=O)N[CH]C(=O)O)c1 + [H]	86.9
phenyl	Nc1cccc(S(=O)(=O)NCc2ccccc2)c1	Nc1cccc(S(=O)(=O)N[CH]c2ccccc2)c1 + [H]	84.8

substituent	molecule	product	bond dissociation enthalpy (kcal/mol)
fluoro	O=C(CF)Nc1cccc(Br)c1	O=C(CF)[N]c1cccc(Br)c1 + [H]	102.5
H	CC(=O)Nc1cccc(Br)c1	CC(=O)[N]c1cccc(Br)c1 + [H]	97.1
methylthio	CSCC(=O)Nc1cccc(Br)c1	CSCC(=O)[N]c1cccc(Br)c1 + [H]	100.2
tert-butyl	CC(C)(C)CC(=O)Nc1cccc(Br)c1	CC(C)(C)CC(=O)[N]c1cccc(Br)c1 + [H]	97.5
trifluoromethyl	O=C(CC(F)(F)F)Nc1cccc(Br)c1	O=C(CC(F)(F)F)[N]c1cccc(Br)c1 + [H]	100.1

**Imine formation with methylamine with CN**

substituent	molecule	product	reaction enthalpy (kcal/mol)
aminomethyl	N#Cc1ccc(C(O)CC(=O)CCN)cc1	CN=C(CCN)CC(O)c1ccc(C#N)cc1 + O	0.2
isopropenyl	C=C(C)CC(=O)CC(O)c1ccc(C#N)cc1	C=C(C)CC(CC(O)c1ccc(C#N)cc1)=NC + O	-2.0
bromo	N#Cc1ccc(C(O)CC(=O)CBr)cc1	CN=C(CBr)CC(O)c1ccc(C#N)cc1 + O	-2.8
H	CC(=O)CC(O)c1ccc(C#N)cc1	CN=C(C)CC(O)c1ccc(C#N)cc1 + O	-2.0
mercapto	N#Cc1ccc(C(O)CC(=O)CS)cc1	CN=C(CS)CC(O)c1ccc(C#N)cc1 + O	-1.4